# Effects of one substituent (computed, isolated molecules, 298.15 K, machine-learned potential, ±2 kJ/mol)

## Bond dissociation enthalpy

{"substituent": "formyl", "molecule": "O=Cc1cnccc1Cl", "product": "O=Cc1[c]nccc1Cl + [H]", "bond_dissociation_enthalpy_kj_per_mol": 457}
{"substituent": "mercapto", "molecule": "Sc1cnccc1Cl", "product": "Sc1[c]nccc1Cl + [H]", "bond_dissociation_enthalpy_kj_per_mol": 449}
{"substituent": "methyl", "molecule": "Cc1cnccc1Cl", "product": "Cc1[c]nccc1Cl + [H]", "bond_dissociation_enthalpy_kj_per_mol": 449}
{"substituent": "carboxy", "molecule": "O=C(O)c1cnccc1Cl", "product": "O=C(O)c1[c]nccc1Cl + [H]", "bond_dissociation_enthalpy_kj_per_mol": 453}
{"substituent": "ethyl", "molecule": "CCc1cnccc1Cl", "product": "CCc1[c]nccc1Cl + [H]", "bond_dissociation_enthalpy_kj_per_mol": 448}

{"substituent": "methyl", "molecule": "Cc1cccc(CCC#N)c1", "product": "Cc1cc[c]c(CCC#N)c1 + [H]", "bond_dissociation_enthalpy_kj_per_mol": 472}
{"substituent": "H", "molecule": "N#CCCc1ccccc1", "product": "N#CCCc1[c]cccc1 + [H]", "bond_dissociation_enthalpy_kj_per_mol": 471}
{"substituent": "methylsulfonyl", "molecule": "CS(=O)(=O)c1cccc(CCC#N)c1", "product": "CS(=O)(=O)c1cc[c]c(CCC#N)c1 + [H]", "bond_dissociation_enthalpy_kj_per_mol": 472}
{"substituent": "methoxycarbonyl", "molecule": "COC(=O)c1cccc(CCC#N)c1", "product": "COC(=O)c1cc[c]c(CCC#N)c1 + [H]", "bond_dissociation_enthalpy_kj_per_mol": 473}
{"substituent": "isopropyl", "molecule": "CC(C)c1cccc(CCC#N)c1", "product": "CC(C)c1cc[c]c(CCC#N)c1 + [H]", "bond_dissociation_enthalpy_kj_per_mol": 472}

## Imine formation with methylamine with CN

{"substituent": "ethynyl", "molecule": "C#Cc1cccc(C(=O)CC(C)C)c1", "product": "C#Cc1cccc(C(CC(C)C)=NC)c1 + O", "reaction_enthalpy_kj_per_mol": 0}
{"substituent": "cyclopropyl", "molecule": "CC(C)CC(=O)c1cccc(C2CC2)c1", "product": "CN=C(CC(C)C)c1cccc(C2CC2)c1 + O", "reaction_enthalpy_kj_per_mol": 1}
{"substituent": "H", "molecule": "CC(C)CC(=O)c1ccccc1", "product": "CN=C(CC(C)C)c1ccccc1 + O", "reaction_enthalpy_kj_per_mol": 2}
{"substituent": "methoxycarbonyl", "molecule": "COC(=O)c1cccc(C(=O)CC(C)C)c1", "product": "CN=C(CC(C)C)c1cccc(C(=O)OC)c1 + O", "reaction_enthalpy_kj_per_mol": -1}
{"substituent": "trifluoromethyl", "molecule": "CC(C)CC(=O)c1cccc(C(F)(F)F)c1", "product": "CN=C(CC(C)C)c1cccc(C(F)(F)F)c1 + O", "reaction_enthalpy_kj_per_mol": -2}